Calculated positions (Å), relaxed molecules. Atoms in the order of the SMILES, hydrogens last

## NCCC(=O)C1CC1

atom x y z
N1 2.021 1.577 1.275
C2 2.308 0.289 0.650
C3 1.060 -0.571 0.641
C4 -0.037 -0.026 -0.242
O5 0.110 0.979 -0.910
C6 -1.311 -0.787 -0.256
C7 -2.583 0.024 -0.394
C8 -2.100 -0.778 -1.546
H9 1.456 2.126 0.641
H10 2.878 2.091 1.424
H11 2.685 0.378 -0.374
H12 3.074 -0.213 1.241
H13 0.660 -0.665 1.654
H14 1.283 -1.585 0.296
H15 -1.349 -1.678 0.352
H16 -3.443 -0.325 0.156
H17 -2.445 1.092 -0.445
H18 -2.624 -1.687 -1.800
H19 -1.643 -0.241 -2.363

Double bond: C4=O5

Angles: N1–C2–C3 110°, C2–C3–C4 113°, C3–C4–O5 122°, C3–C4–C6 116°, O5–C4–C6 122°, C4–C6–C7 117°, C4–C6–C8 117°, C7–C6–C8 59°, C6–C7–C8 61°, C6–C8–C7 61°

## O=C(C[SiH3])Cc1ccc([N+](=O)[O-])cc1

atom x y z
O1 -1.286 0.771 3.136
C2 -0.939 1.199 2.057
C3 -1.936 1.563 0.992
Si4 -2.660 0.062 0.103
C5 0.539 1.354 1.715
C6 0.910 0.437 0.581
C7 1.033 -0.933 0.819
C8 1.304 -1.813 -0.218
C9 1.449 -1.299 -1.498
N10 1.737 -2.221 -2.604
O11 1.865 -1.742 -3.721
O12 1.830 -3.410 -2.338
C13 1.340 0.055 -1.769
C14 1.070 0.919 -0.717
H15 -2.777 2.060 1.479
H16 -1.506 2.237 0.251
H17 -3.734 0.540 -0.787
H18 -1.630 -0.618 -0.704
H19 -3.211 -0.872 1.098
H20 0.729 2.391 1.435
H21 1.106 1.118 2.613
H22 0.908 -1.313 1.824
H23 1.405 -2.873 -0.054
H24 1.467 0.409 -2.780
H25 0.986 1.981 -0.910

Double bonds: O1=C2, N10=O11
Aromatic bonds: C6:C7, C6:C14, C7:C8, C8:C9, C9:C13, C13:C14

Angles: O1–C2–C3 122°, O1–C2–C5 121°, C3–C2–C5 117°, C2–C3–Si4 113°, C2–C5–C6 110°, C5–C6–C7 119°, C5–C6–C14 121°, C7–C6–C14 119°, C6–C7–C8 121°, C7–C8–C9 118°, C8–C9–N10 119°, C8–C9–C13 122°, N10–C9–C13 119°, C9–N10–O11 118°, C9–N10–O12 118°, O11–N10–O12 125°, C9–C13–C14 118°, C6–C14–C13 121°

## CC/C(=N\C)C(C)=O

atom x y z
C1 -1.865 -0.799 0.963
C2 -1.291 -0.453 -0.412
C3 0.149 -0.032 -0.309
N4 0.614 1.149 -0.184
C5 -0.303 2.275 -0.140
C6 1.172 -1.145 -0.318
C7 2.623 -0.775 -0.213
O8 0.798 -2.298 -0.401
H9 -1.823 0.059 1.635
H10 -2.904 -1.114 0.877
H11 -1.300 -1.613 1.413
H12 -1.875 0.337 -0.883
H13 -1.340 -1.333 -1.049
H14 -1.278 2.038 0.290
H15 -0.453 2.650 -1.154
H16 0.155 3.071 0.438
H17 2.895 -0.093 -1.015
H18 2.804 -0.244 0.720
H19 3.219 -1.681 -0.258

Double bonds: C3=N4, C6=O8

Angles: C1–C2–C3 111°, C2–C3–N4 128°, C2–C3–C6 116°, N4–C3–C6 116°, C3–N4–C5 119°, C3–C6–C7 118°, C3–C6–O8 119°, C7–C6–O8 122°

C3=N4 E: C6 and C5 on opposite sides

## CP(C)[C@H]1C[C@H]1c1ccc(Cl)cc1

atom x y z
C1 0.247 1.732 -1.795
P2 0.761 -0.025 -1.642
C3 0.842 -0.463 -3.425
C4 -0.857 -0.764 -1.264
C5 -0.896 -2.105 -0.574
C6 -1.316 -0.885 0.182
C7 -0.522 -0.303 1.299
C8 0.553 -0.960 1.892
C9 1.273 -0.374 2.927
C10 0.909 0.885 3.380
Cl11 1.805 1.622 4.667
C12 -0.165 1.561 2.816
C13 -0.871 0.961 1.783
H14 -0.634 1.842 -2.428
H15 0.029 2.130 -0.805
H16 1.064 2.314 -2.221
H17 -0.053 -0.145 -3.963
H18 0.953 -1.541 -3.529
H19 1.713 0.011 -3.876
H20 -1.648 -0.569 -1.983
H21 0.059 -2.548 -0.330
H22 -1.662 -2.809 -0.862
H23 -2.385 -0.765 0.305
H24 0.841 -1.943 1.547
H25 2.108 -0.888 3.380
H26 -0.438 2.539 3.184
H27 -1.709 1.486 1.341

Aromatic bonds: C7:C8, C7:C13, C8:C9, C9:C10, C10:C12, C12:C13

Angles: C1–P2–C3 99°, C1–P2–C4 99°, C3–P2–C4 98°, P2–C4–C5 119°, P2–C4–C6 120°, C5–C4–C6 59°, C4–C5–C6 61°, C4–C6–C5 60°, C4–C6–C7 121°, C5–C6–C7 123°, C6–C7–C8 123°, C6–C7–C13 119°, C8–C7–C13 118°, C7–C8–C9 121°, C8–C9–C10 119°, C9–C10–Cl11 120°, C9–C10–C12 121°, Cl11–C10–C12 120°, C10–C12–C13 119°, C7–C13–C12 121°